Starfish cut from diamond, C18H24, heated, 1.5 ps at each temperature, computed:

| temperature (K) | bonds left from before heating | pieces | outcome |
| --- | --- | --- | --- |
| 300 | 100% | 1 | holds its shape |
| 700 | 100% | 1 | holds its shape |
| 1100 | 100% | 1 | holds its shape |
| 1600 | 100% | 1 | holds its shape |
| 2200 | 100% | 1 | holds its shape |